Calculated positions (Å), relaxed molecules. Atoms in no particular order

atom x y z
C1 -0.397 -0.588 2.659
C2 0.433 0.167 -2.213
C3 -0.717 0.749 -1.699
H4 -1.988 -1.982 2.869
C5 0.198 0.564 0.528
O6 1.265 1.130 2.612
C7 1.471 -0.214 -1.365
H8 -1.511 1.056 -2.362
C9 0.063 0.729 2.025
F10 1.745 0.385 -4.150
F11 0.548 -1.391 -3.969
H12 2.368 -0.656 -1.776
C13 -0.828 0.949 -0.327
H14 1.450 0.473 3.300
H15 -1.520 -1.634 1.191
C16 -1.677 -1.204 2.181
H17 -1.716 1.419 0.075
H18 -2.456 -0.449 2.084
C19 0.579 -0.080 -3.685
C20 1.353 -0.014 0.001
H21 -0.724 1.467 2.224
F22 -0.393 0.499 -4.395
O23 0.291 -1.087 3.523
H24 2.160 -0.286 0.666

Bonds of each atom but hydrogen, with their lengths:
C1: C9 1.532, C16 1.499, O23 1.212
C2: C3 1.388, C7 1.393, C19 1.500
C3: C2 1.388, H8 1.079, C13 1.391
C5: C9 1.512, C13 1.390, C20 1.395
O6: C9 1.396, H14 0.969
C7: C2 1.393, H12 1.081, C20 1.386
C9: C1 1.532, C5 1.512, O6 1.396, H21 1.097
F10: C19 1.339
F11: C19 1.342
C13: C3 1.391, C5 1.390, H17 1.082
C16: C1 1.499, H4 1.084, H15 1.091, H18 1.089
C19: C2 1.500, F10 1.339, F11 1.342, F22 1.336
C20: C5 1.395, C7 1.386, H24 1.080
F22: C19 1.336
O23: C1 1.212

Double bond: C1=O23
Aromatic bonds: C2:C3, C2:C7, C3:C13, C5:C13, C5:C20, C7:C20

SMILES: CC(=O)[C@@H](O)c1ccc(C(F)(F)F)cc1

Atoms in the order of the SMILES: C16, C1, O23, C9, O6, C5, C13, C3, C2, C19, F10, F22, F11, C7, C20


atom x y z
H1 -0.910 1.229 0.971
C2 1.033 0.468 0.316
H3 1.403 -1.001 -1.132
H4 1.689 2.294 2.188
H5 -2.100 -2.474 -1.265
H6 2.096 0.595 0.488
H7 -0.313 -2.873 -1.428
H8 -0.039 2.806 2.598
C9 0.626 2.185 2.017
C10 -1.087 -2.117 -1.403
C11 -0.738 -0.760 -0.968
H12 -1.530 -0.156 -0.546
C13 0.648 -0.438 -0.596
O14 -0.938 -1.071 -2.358
C15 0.160 1.313 1.115

Bonds of each atom but hydrogen, with their lengths:
C2: H6 1.084, C13 1.342, C15 1.454
C9: H4 1.082, H8 1.080, C15 1.338
C10: H5 1.083, H7 1.082, C11 1.467, O14 1.424
C11: C10 1.467, H12 1.082, C13 1.471, O14 1.438
C13: C2 1.342, H3 1.084, C11 1.471
O14: C10 1.424, C11 1.438
C15: H1 1.083, C2 1.454, C9 1.338

Double bonds: C2=C13, C9=C15

SMILES: C=C/C=C\[C@@H]1CO1

Atoms in the order of the SMILES: C9, C15, C2, C13, C11, C10, O14


atom x y z
H1 -1.025 -1.365 -0.826
H2 0.199 1.149 2.477
H3 -0.464 1.433 -2.000
C4 -2.722 -0.206 -1.484
H5 -1.004 -0.964 -2.527
H6 1.031 1.735 -0.189
H7 -0.135 -0.817 0.996
C8 -0.372 0.627 -1.278
H9 -2.993 0.166 -0.497
C10 1.875 -1.060 0.437
H11 -3.344 -1.071 -1.707
H12 -2.955 0.574 -2.208
C13 1.043 0.527 2.186
C14 0.461 0.817 -0.250
H15 1.700 -1.639 -0.487
H16 2.924 0.812 1.955
O17 2.929 -1.146 1.024
C18 -1.238 -0.566 -1.537
C19 0.733 -0.163 0.861
O20 2.164 1.384 2.094
H21 1.195 -0.229 2.960

Bonds of each atom but hydrogen, with their lengths:
C4: H9 1.089, H11 1.089, H12 1.089, C18 1.528
C8: H3 1.086, C14 1.337, C18 1.497
C10: H15 1.104, O17 1.209, C19 1.513
C13: H2 1.088, C19 1.526, O20 1.414, H21 1.093
C14: H6 1.082, C8 1.337, C19 1.506
O17: C10 1.209
C18: H1 1.091, C4 1.528, H5 1.092, C8 1.497
C19: H7 1.095, C10 1.513, C13 1.526, C14 1.506
O20: C13 1.414, H16 0.961

Double bonds: C8=C14, C10=O17

SMILES: CC/C=C\[C@@H](C=O)CO

Atoms in the order of the SMILES: C4, C18, C8, C14, C19, C10, O17, C13, O20


atom x y z
S1 -1.084 -2.262 0.380
C2 -0.206 0.242 1.018
H3 -1.449 -3.041 1.404
O4 2.001 0.913 0.403
H5 -1.755 -0.673 2.097
C6 -1.030 -0.769 1.303
H7 -0.271 1.160 1.589
H8 -0.880 0.591 -2.693
H9 1.120 -0.828 -0.253
C10 0.367 0.831 -1.327
O11 0.825 1.843 -1.795
H12 2.120 1.652 -0.206
C13 0.864 0.215 -0.035
O14 -0.622 0.128 -1.886

Bonds of each atom but hydrogen, with their lengths:
S1: H3 1.337, C6 1.756
C2: C6 1.335, H7 1.083, C13 1.501
O4: H12 0.965, C13 1.404
C6: S1 1.756, C2 1.335, H5 1.079
C10: O11 1.205, C13 1.515, O14 1.336
O11: C10 1.205
C13: C2 1.501, O4 1.404, H9 1.096, C10 1.515
O14: H8 0.965, C10 1.336

Double bonds: C2=C6, C10=O11

SMILES: O=C(O)[C@@H](O)/C=C\S

Atoms in the order of the SMILES: O11, C10, O14, C13, O4, C2, C6, S1


atom x y z
C1 -0.944 0.063 -1.393
C2 0.182 -0.590 -0.698
Br3 2.422 1.285 2.874
H4 -3.153 -0.242 -1.537
H5 -2.437 -0.619 0.099
C6 -1.659 1.244 -0.810
C7 1.931 -0.805 0.997
H8 -1.335 1.614 0.150
C9 2.660 -0.386 2.035
H10 2.174 -1.790 0.612
H11 0.626 0.905 0.718
H12 -2.003 2.004 -1.494
H13 3.450 -0.969 2.480
C14 -2.345 -0.092 -0.839
C15 0.862 -0.081 0.341
H16 0.457 -1.575 -1.063
H17 -0.885 0.033 -2.473

Bonds of each atom but hydrogen, with their lengths:
C1: C2 1.476, C6 1.499, C14 1.515, H17 1.082
C2: C1 1.476, C15 1.342, H16 1.086
Br3: C9 1.885
C6: C1 1.499, H8 1.079, H12 1.079, C14 1.502
C7: C9 1.336, H10 1.085, C15 1.448
C9: Br3 1.885, C7 1.336, H13 1.078
C14: C1 1.515, H4 1.078, H5 1.080, C6 1.502
C15: C2 1.342, C7 1.448, H11 1.082

Double bonds: C2=C15, C7=C9

SMILES: Br/C=C\C=C\C1CC1

Atoms in the order of the SMILES: Br3, C9, C7, C15, C2, C1, C6, C14


atom x y z
O1 0.803 -2.319 1.093
H2 1.186 -0.461 -0.684
H3 -1.065 -0.049 1.378
F4 0.435 2.046 -0.639
N5 0.385 -1.444 1.809
C6 0.147 -0.282 -0.418
F7 -0.125 0.942 -2.401
C8 -0.027 -0.213 1.082
H9 -0.448 -1.087 -0.845
F10 -1.568 1.279 -0.838
C11 -0.279 0.999 -1.076
H12 0.557 0.588 1.537

Bonds of each atom but hydrogen, with their lengths:
O1: N5 1.205
F4: C11 1.341
N5: O1 1.205, C8 1.488
C6: H2 1.087, C8 1.512, H9 1.088, C11 1.502
F7: C11 1.335
C8: H3 1.092, N5 1.488, C6 1.512, H12 1.091
F10: C11 1.340
C11: F4 1.341, C6 1.502, F7 1.335, F10 1.340

Double bond: O1=N5

SMILES: O=NCCC(F)(F)F

Atoms in the order of the SMILES: O1, N5, C8, C6, C11, F10, F7, F4


atom x y z
H1 2.061 0.414 -2.178
H2 -0.057 -0.505 2.268
C3 0.931 0.155 -0.388
S4 -1.809 0.900 1.406
H5 1.694 -1.265 -1.783
C6 -0.393 0.334 -0.957
H7 -1.644 -0.743 3.058
H8 3.074 -0.143 0.198
C9 2.005 -0.307 -1.355
O10 -2.557 1.139 -1.064
C11 -1.504 0.746 -0.308
H12 -3.338 1.172 -0.502
H13 -0.487 0.217 -2.029
H14 -1.339 -1.449 1.457
O15 3.238 -0.429 -0.712
C16 -1.123 -0.610 2.113
O17 1.248 0.374 0.773

Bonds of each atom but hydrogen, with their lengths:
C3: C6 1.452, C9 1.517, O17 1.223
S4: C11 1.748, C16 1.803
C6: C3 1.452, C11 1.351, H13 1.082
C9: H1 1.096, C3 1.517, H5 1.094, O15 1.396
O10: C11 1.355, H12 0.963
C11: S4 1.748, C6 1.351, O10 1.355
O15: H8 0.968, C9 1.396
C16: H2 1.082, S4 1.803, H7 1.087, H14 1.087
O17: C3 1.223

Double bonds: C3=O17, C6=C11

SMILES: CS/C(O)=C\C(=O)CO

Atoms in the order of the SMILES: C16, S4, C11, O10, C6, C3, O17, C9, O15


atom x y z
C1 1.090 1.455 -0.936
O2 -2.160 -1.381 -0.343
C3 2.421 1.335 -1.317
F4 -2.320 -0.209 4.104
H5 -1.525 1.726 -0.633
C6 1.810 -0.424 -2.858
H7 3.182 1.963 -0.877
C8 -1.121 -0.817 3.758
H9 -0.269 -0.930 -2.913
C10 2.768 0.396 -2.276
H11 -0.330 -1.876 2.068
Cl12 4.424 0.243 -2.760
O13 -0.778 1.037 1.682
C14 0.109 0.649 -1.509
C15 0.484 -0.293 -2.466
H16 2.101 -1.149 -3.603
C17 -1.337 0.753 -1.082
C18 -1.188 -1.243 2.314
H19 -2.001 0.597 -1.928
H20 0.811 2.177 -0.180
H21 -0.988 -1.678 4.411
C22 -1.156 -0.068 1.370
C23 -1.623 -0.332 -0.072
H24 -0.326 -0.094 3.925
H25 -2.075 -1.843 2.120

Bonds of each atom but hydrogen, with their lengths:
C1: C3 1.390, C14 1.393, H20 1.082
O2: C23 1.209
C3: C1 1.390, H7 1.080, C10 1.386
F4: C8 1.388
C6: C10 1.389, C15 1.389, H16 1.080
C8: F4 1.388, C18 1.507, H21 1.089, H24 1.087
C10: C3 1.386, C6 1.389, Cl12 1.732
Cl12: C10 1.732
O13: C22 1.209
C14: C1 1.393, C15 1.394, C17 1.511
C15: C6 1.389, H9 1.083, C14 1.394
C17: H5 1.088, C14 1.511, H19 1.087, C23 1.510
C18: C8 1.507, H11 1.094, C22 1.508, H25 1.088
C22: O13 1.209, C18 1.508, C23 1.539
C23: O2 1.209, C17 1.510, C22 1.539

Double bonds: O2=C23, O13=C22
Aromatic bonds: C1:C3, C1:C14, C3:C10, C6:C10, C6:C15, C14:C15

SMILES: O=C(CCF)C(=O)Cc1ccc(Cl)cc1

Atoms in the order of the SMILES: O13, C22, C18, C8, F4, C23, O2, C17, C14, C15, C6, C10, Cl12, C3, C1